A relaxed molecule: computed positions (Å); atoms in no particular order

25
C8H13NO2Si
H -0.971 -1.482 -3.049
C -1.263 -0.338 -1.254
O -1.889 -0.003 1.472
C 2.336 -0.440 0.222
Si -0.888 -0.833 2.475
H 1.291 -2.040 2.164
H -1.661 -1.996 2.940
C 0.353 1.427 -2.526
C -1.473 1.158 0.778
H -0.476 0.023 3.605
H 2.838 0.503 0.027
H -2.344 1.809 0.687
H -1.905 -1.069 -0.785
C -0.116 1.745 -1.259
H -0.705 1.699 1.337
C -0.738 -0.565 -2.522
H 3.065 -1.172 0.583
C 0.651 -1.385 1.559
H 1.887 -0.809 -0.705
H 1.002 2.114 -3.054
C -0.942 0.843 -0.596
N 0.063 0.288 -3.163
H 0.367 -1.951 0.662
H 0.174 2.677 -0.792
O 1.343 -0.198 1.196

Bonds of each atom but hydrogen, with their lengths:
C2: H13 1.080, C16 1.391, C21 1.390
O3: Si5 1.642, C9 1.415
C4: H11 1.086, H17 1.094, H19 1.094, O25 1.412
Si5: O3 1.642, H7 1.472, H10 1.476, C18 1.874
C8: C14 1.388, H20 1.083, N22 1.337
C9: O3 1.415, H12 1.091, H15 1.093, C21 1.506
C14: C8 1.388, C21 1.391, H24 1.082
C16: H1 1.083, C2 1.391, N22 1.334
C18: Si5 1.874, H6 1.098, H23 1.098, O25 1.421
C21: C2 1.390, C9 1.506, C14 1.391
N22: C8 1.337, C16 1.334
O25: C4 1.412, C18 1.421

Aromatic bonds: C2:C16, C2:C21, C8:C14, C8:N22, C14:C21, C16:N22

SMILES: COC[SiH2]OCc1ccncc1

Atoms in the order of the SMILES: C4, O25, C18, Si5, O3, C9, C21, C2, C16, N22, C8, C14